Geometry (computed, isolated molecules, Å, at the energy minimum):

CC(=O)c1cc2cccc(C#N)c2[nH]1, C11H8N2O:

22
CC(=O)c1cc2cccc(C#N)c2[nH]1
H -0.872 -1.876 0.708
H 0.105 0.345 4.773
C -0.039 -0.055 1.354
N -1.577 -3.466 -2.126
C 0.434 0.871 -3.105
C -0.185 -0.345 2.787
C 0.471 1.033 0.687
C -0.494 -1.117 -2.059
H -0.259 1.632 3.598
H 1.144 2.432 -1.818
N -0.462 -0.995 0.442
H 0.685 1.398 -4.013
H 0.875 1.921 1.141
O -0.671 -1.404 3.137
H -0.347 -0.838 -4.167
C -0.153 -0.401 -3.199
C 0.691 1.452 -1.877
C 0.280 0.699 3.763
C 0.357 0.753 -0.708
H 1.341 0.900 3.619
C -1.092 -2.413 -2.124
C -0.233 -0.528 -0.813

Rotational constants (GHz): 1.227, 0.500, 0.356

N[C@@H](CC(=O)O)C(=O)NCCF, C6H11FN2O3:

23
N[C@@H](CC(=O)O)C(=O)NCCF
C -1.790 -1.635 2.263
C -0.592 -0.940 1.684
N -1.458 -0.830 -0.679
H -1.758 0.594 0.777
C -0.962 -0.092 0.477
C 1.355 1.931 -1.732
H 2.930 0.611 -1.099
H 1.015 2.398 -2.654
C 0.223 0.795 0.095
H -2.275 -2.851 3.591
H 0.155 -1.693 1.424
C 2.614 1.142 -1.995
N 0.290 1.106 -1.213
H -0.368 0.647 -1.821
H -2.374 -1.201 -0.463
H 3.414 1.792 -2.346
O 1.013 1.213 0.930
O -2.931 -1.496 1.897
O -1.452 -2.458 3.273
F 2.367 0.198 -2.986
H 1.579 2.708 -1.002
H -0.140 -0.320 2.458
H -0.855 -1.619 -0.880

Rotational constants (GHz): 2.132, 0.370, 0.359

CS(=O)(=O)c1ccc(NC(=O)[C@@H]2CCOC[C@H]2C(F)(F)F)nn1, C12H14F3N3O4S:

37
CS(=O)(=O)c1ccc(NC(=O)[C@@H]2CCOC[C@H]2C(F)(F)F)nn1
N -1.696 -3.190 -0.606
H 4.653 3.099 -0.895
C -4.078 -4.926 -0.005
C -0.572 3.286 -0.271
H -1.182 -3.369 2.712
H 1.438 4.290 -1.794
H 1.065 3.236 1.053
F -0.874 3.153 -1.573
H 1.191 1.688 -1.564
F -1.038 4.475 0.121
H 3.249 1.823 0.674
C -0.404 -1.419 0.081
O 3.039 4.234 -0.497
C -1.721 -3.618 0.646
O -1.844 -6.210 0.329
O 1.097 0.608 1.519
C 1.651 4.312 -0.718
H -4.626 -4.083 0.404
C 0.914 0.668 0.320
N -1.039 -2.077 -0.892
H 3.403 0.917 -0.834
F -1.271 2.351 0.384
C 2.989 1.822 -0.385
C 3.578 3.049 -1.052
H 0.094 -0.134 -1.384
H 1.323 5.268 -0.320
H -3.816 -4.767 -1.046
H 3.386 3.030 -2.133
C 1.462 1.815 -0.512
N 0.238 -0.284 -0.398
S -2.596 -5.147 0.919
C -1.099 -2.972 1.711
H 0.119 -1.244 2.168
O -2.910 -5.176 2.318
C -0.399 -1.824 1.423
H -4.638 -5.850 0.124
C 0.914 3.163 -0.025

Rotational constants (GHz): 0.625, 0.090, 0.085

NCOC1CCCCCC1, C8H17NO:

27
NCOC1CCCCCC1
H 2.315 -0.320 -0.833
O -0.923 0.443 1.554
C 1.525 -1.073 -0.909
C 0.796 -0.946 -2.246
C 0.172 1.487 -0.256
H 1.172 1.804 -0.560
H 1.110 0.717 1.499
C -0.618 1.081 -1.501
H -0.294 2.347 0.226
C 0.299 0.418 0.819
C -0.889 -0.325 2.750
H -1.082 1.972 -1.925
H -2.117 0.905 3.764
H -0.033 -1.660 -2.245
H 2.029 -2.041 -0.891
H -0.367 -1.453 0.038
H -2.880 -0.342 3.045
C 0.590 -0.993 0.299
H -0.307 0.376 -3.510
H 1.003 -1.584 1.118
N -2.045 -0.081 3.551
H 0.008 -0.056 3.318
H 1.098 1.114 -2.774
H -0.847 -1.390 2.516
H 1.467 -1.255 -3.050
H -1.437 0.414 -1.222
C 0.257 0.442 -2.577

Rotational constants (GHz): 2.625, 0.717, 0.630

CC(C)[C@@H]1CN[C@@H]2CC[C@@H]21, C9H17N:

27
CC(C)[C@@H]1CN[C@@H]2CC[C@@H]21
C 0.533 1.093 -0.288
H 0.112 1.916 -0.861
H -2.709 0.733 -0.993
H 1.081 -1.492 0.668
H -3.355 0.359 0.605
H 0.622 2.463 1.453
C -2.441 0.588 0.056
H -1.360 -2.700 -0.108
H -1.158 -0.635 1.249
C -0.156 -0.242 -0.594
H 2.605 1.430 -1.191
C 0.814 1.423 1.201
H 2.993 1.919 1.182
N 2.212 -0.609 -0.859
C 2.312 1.091 0.997
C 0.981 -1.259 -0.397
H -2.045 1.529 0.435
H 2.669 0.217 1.539
C 2.057 0.797 -0.498
H 2.250 -0.680 -1.869
H 0.298 0.796 1.926
C -1.427 -0.542 0.193
C -2.044 -1.864 -0.253
H -0.414 -0.236 -1.661
H -2.955 -2.076 0.306
H -2.305 -1.822 -1.313
H 0.828 -2.197 -0.926

Rotational constants (GHz): 2.288, 1.023, 0.817

CC(C)[C@@H]1CN[C@H]2CC[C@@H]21, C9H17N:

27
CC(C)[C@@H]1CN[C@H]2CC[C@@H]21
H -1.822 2.062 1.532
H -0.790 2.343 0.107
H 2.404 -1.721 -0.938
H 0.372 -1.742 -1.496
C -0.346 -1.731 -0.671
H 2.772 1.499 0.920
H -3.474 0.817 0.059
H -2.935 1.969 -1.197
H 3.538 -0.500 -0.370
C -1.068 0.175 0.508
C 1.863 0.957 1.183
H 1.077 1.684 1.376
H -0.428 -2.745 -0.286
H 1.325 0.538 -0.850
C 0.164 -0.723 0.436
C -2.614 1.241 -0.456
C -1.606 0.151 -0.889
N -1.693 -1.269 -1.159
C 2.610 -1.019 -0.131
C -1.506 1.666 0.571
H 2.776 -1.596 0.781
H -1.814 -0.358 1.103
C 1.474 -0.022 0.080
H 2.055 0.417 2.112
H -1.774 -1.480 -2.145
H -0.884 0.652 -1.553
H 0.323 -1.262 1.373

Rotational constants (GHz): 2.098, 1.069, 0.782